# Calculated tautomeric equilibria (gas phase, 298.15 K, from a machine-learned potential, ±0.4 kcal/mol)

| tautomer A | tautomer B | ΔH (A to B) (kcal/mol) | ΔG (A to B) (kcal/mol) |
| --- | --- | --- | --- |
| OB(O)c1nn[nH]n1 | OB(O)c1nnn[nH]1 | -7.6 | -7.5 |